Conformers, computed (gas phase, atoms numbered as in the SMILES, hydrogens last, ±0.1 kcal/mol):

C#C/C(=C/C=C)C(=O)N(C)C:

conformer: shape | ΔE (kcal/mol)
1: C3-C4-C5-C6 -177°; C2-C3-C7-O8 119°; C3-C7-N9-C10 174° | 0.00
2: C3-C4-C5-C6 34°; C2-C3-C7-O8 79°; C3-C7-N9-C10 -174° | 3.38
3: C3-C4-C5-C6 -33°; C2-C3-C7-O8 -93°; C3-C7-N9-C10 1° | 3.46

C#C/C(=C\C=C)C(=O)N(C)C:

1: C3-C4-C5-C6 179°; C2-C3-C7-O8 -138°; C3-C7-N9-C10 -175° | 0.00
2: C3-C4-C5-C6 13°; C2-C3-C7-O8 134°; C3-C7-N9-C10 -21° | 3.84
3: C3-C4-C5-C6 14°; C2-C3-C7-O8 -135°; C3-C7-N9-C10 -176° | 3.86

C#C/C(=C/C=C)C(=O)OC:

1: C3-C4-C5-C6 179°; C2-C3-C7-O8 -178°; C3-C7-O9-C10 180° | 0.00
2: C3-C4-C5-C6 -180°; C2-C3-C7-O8 5°; C3-C7-O9-C10 179° | 1.88
3: C3-C4-C5-C6 39°; C2-C3-C7-O8 64°; C3-C7-O9-C10 -178° | 6.19
4: C3-C4-C5-C6 43°; C2-C3-C7-O8 -120°; C3-C7-O9-C10 -177° | 6.60